## Geometry, computed (gas phase, Å, at the energy minimum)

### O=C/C=C/C=C\[C@@H]1CO1, C7H8O2

17
C7H8O2
C 0.16 1.16 0.93
O -2.07 -1.82 -3.81
H 1.56 -0.51 0.72
H 2.07 -0.72 3.15
H 0.98 0.72 3.51
C 1.59 0.18 2.79
C 1.27 0.30 1.36
O 2.39 1.00 1.94
C -0.66 0.94 -0.11
H -2.29 0.27 -2.20
H -1.45 1.65 -0.30
H 0.23 -0.89 -0.90
C -1.46 -0.39 -2.02
C -1.31 -1.55 -2.90
H 0.00 2.04 1.54
H -0.45 -2.20 -2.68
C -0.58 -0.18 -1.02

Rotational constants (GHz): 6.215, 0.524, 0.499

### O=C/C=C\C=C\[C@@H]1CO1, C7H8O2

17
C7H8O2
C 2.15 -0.24 0.06
H -4.19 -0.73 -1.46
C -3.11 -0.67 -1.22
H 0.93 1.28 1.01
C -1.52 0.74 0.12
C -0.29 0.05 -0.20
H 3.04 0.16 2.04
O -2.34 -1.48 -1.70
O 3.31 0.61 -0.02
H -3.59 1.05 0.01
H 2.13 -1.02 -0.70
C 3.21 -0.30 1.07
C -2.76 0.44 -0.32
C 0.88 0.44 0.34
H -1.42 1.59 0.79
H -0.34 -0.79 -0.88
H 3.91 -1.13 1.05

Rotational constants (GHz): 5.021, 0.616, 0.570

### O=C/C=C/C=C/CCO, C7H10O2

19
C7H10O2
O 1.13 0.34 4.99
H -1.30 0.40 -3.81
O -0.94 1.73 -2.34
C -0.29 -0.32 0.42
H 1.12 -0.81 -1.05
H 1.70 -0.41 1.27
C 0.07 -0.63 -0.84
H -0.72 -1.62 -2.55
C -0.87 -0.69 -1.99
H -1.90 -0.66 -1.64
C 1.36 0.11 3.82
H -0.70 0.24 3.09
C 0.66 -0.23 1.51
C -0.64 0.48 -2.95
H -0.43 1.79 -1.53
C 0.33 0.05 2.78
H 2.39 -0.07 3.47
H -1.34 -0.14 0.65
H 0.39 0.46 -3.31

Rotational constants (GHz): 5.543, 0.475, 0.455

### O=C/C=C/C=C\CCO, C7H10O2

19
C7H10O2
H -1.10 0.98 1.13
C 1.17 0.31 -0.28
H 0.40 0.28 -2.29
H -2.64 1.33 0.36
C 3.50 0.13 0.44
C 0.10 0.36 -1.25
H -0.88 -1.80 0.19
H -1.90 0.52 -1.80
C -1.82 0.62 0.39
H -2.83 -0.63 1.83
H 3.12 0.20 1.47
C 2.47 0.19 -0.60
C -1.21 0.51 -0.97
H 2.80 0.12 -1.63
H -3.10 -1.10 0.15
H 0.91 0.36 0.78
C -2.35 -0.73 0.86
O 4.68 0.03 0.21
O -1.32 -1.68 1.03

Rotational constants (GHz): 3.430, 0.643, 0.578

### O=C/C=C/C=C\Oc1ccccc1, C11H10O2

23
C11H10O2
H 1.67 1.21 1.17
H 1.59 -2.76 0.21
C 1.16 1.88 0.49
H -1.41 -1.92 0.22
O -2.57 -5.44 1.20
H 1.99 -0.46 -0.44
O -0.02 0.03 -0.55
H -0.08 -4.64 0.79
H 0.84 5.17 -0.24
C 0.26 1.37 -0.45
C -0.59 -2.62 0.32
H 2.06 3.65 1.28
H -3.00 -3.52 0.77
H -1.13 1.79 -2.01
H -0.77 4.25 -1.88
C 1.36 3.25 0.55
C -0.86 -3.89 0.67
C -2.24 -4.31 0.89
C 0.74 -2.10 0.09
C 0.99 -0.84 -0.28
C 0.68 4.11 -0.30
C -0.23 3.59 -1.22
C -0.44 2.22 -1.30

Rotational constants (GHz): 2.704, 0.258, 0.247

### O=C/C=C\C=C/Oc1ccccc1, C11H10O2

23
C11H10O2
H 0.68 -1.66 0.16
C -0.68 0.09 1.36
C 0.77 -0.68 -0.31
H 2.76 -0.91 -3.80
O 0.31 0.36 0.43
C -1.66 -0.87 1.14
C -2.64 -1.06 2.11
C 1.34 -0.50 -1.50
C 2.03 1.10 -3.31
O 3.25 0.43 -5.20
H 2.01 2.11 -3.68
H -3.41 -0.45 4.02
H -1.66 1.26 4.37
C 1.43 0.80 -2.13
C -1.66 0.67 3.47
C -0.67 0.86 2.52
C 2.72 0.13 -4.15
H 1.74 -1.37 -1.98
H 0.95 1.61 -1.59
H 0.11 1.60 2.65
H -1.67 -1.43 0.22
H -3.41 -1.80 1.94
C -2.64 -0.30 3.27

Rotational constants (GHz): 3.669, 0.253, 0.243